## Computed conformers (isolated molecules, atoms numbered as in the SMILES, hydrogens last, from a machine-learned potential, ±0.004 eV)

### N[C@@H](Cc1ccccc1)C(=O)NCCF

| conformer | shape | ΔE (eV) |
| --- | --- | --- |
| 1 | H16-N1-C2-C3 -38°; N1-C2-C3-C4 56°; C2-C3-C4-C5 83°; N1-C2-C10-O11 -170°; C2-C10-N12-C13 -177°; hydrogen bond N12-H···N1 2.13 Å | 0.000 |
| 2 | H16-N1-C2-C3 79°; N1-C2-C3-C4 57°; C2-C3-C4-C5 84°; N1-C2-C10-O11 -173°; C2-C10-N12-C13 175° | 0.006 |
| 3 | H16-N1-C2-C3 -45°; N1-C2-C3-C4 -63°; C2-C3-C4-C5 -81°; N1-C2-C10-O11 -165°; C2-C10-N12-C13 -179° | 0.049 |
| 4 | H16-N1-C2-C3 -43°; N1-C2-C3-C4 -62°; C2-C3-C4-C5 104°; N1-C2-C10-O11 -170°; C2-C10-N12-C13 173° | 0.051 |
| 5 | H16-N1-C2-C3 165°; N1-C2-C3-C4 71°; C2-C3-C4-C5 100°; N1-C2-C10-O11 168°; C2-C10-N12-C13 -175° | 0.094 |

### Nc1ccc(CC(=O)C(=O)CC2CC2)cc1

| conformer | shape | ΔE (eV) |
| --- | --- | --- |
| 1 | H17-N1-C2-C3 26°; C4-C5-C6-C7 86°; C5-C6-C7-O8 -104°; C6-C7-C9-O10 33°; C7-C9-C11-C12 81° | 0.000 |
| 2 | H17-N1-C2-C3 157°; C4-C5-C6-C7 -90°; C5-C6-C7-O8 -104°; C6-C7-C9-O10 34°; C7-C9-C11-C12 80° | 0.008 |
| 3 | H17-N1-C2-C3 157°; C4-C5-C6-C7 94°; C5-C6-C7-O8 106°; C6-C7-C9-O10 -28°; C7-C9-C11-C12 -169° | 0.071 |
| 4 | H17-N1-C2-C3 -26°; C4-C5-C6-C7 99°; C5-C6-C7-O8 104°; C6-C7-C9-O10 -21°; C7-C9-C11-C12 173° | 0.073 |
| 5 | H17-N1-C2-C3 -26°; C4-C5-C6-C7 96°; C5-C6-C7-O8 103°; C6-C7-C9-O10 -20°; C7-C9-C11-C12 174° | 0.074 |

### CO[C@@H]1C[C@@](O)(CCO)CC[C@@H]1[Si](C)(C)C

| conformer | shape | ΔE (eV) |
| --- | --- | --- |
| 1 | C1-O2-C3-C4 -75°; C4-C5-O6-H23 -42°; C4-C5-C7-C8 -169°; C5-C7-C8-O9 73°; C7-C8-O9-H28 -48°; O2 on C3 axial; O6 on C5 axial; C7 on C5 equatorial; Si13 on C12 equatorial; hydrogen bond O6-H···O2 1.93 Å; hydrogen bond O9-H···O6 1.95 Å | 0.000 |
| 2 | C1-O2-C3-C4 -74°; C4-C5-O6-H23 -43°; C4-C5-C7-C8 -175°; C5-C7-C8-O9 176°; C7-C8-O9-H28 -177°; O2 on C3 axial; O6 on C5 axial; C7 on C5 equatorial; Si13 on C12 equatorial; hydrogen bond O6-H···O2 1.97 Å | 0.126 |
| 3 | C1-O2-C3-C4 -74°; C4-C5-O6-H23 -45°; C4-C5-C7-C8 -177°; C5-C7-C8-O9 -83°; C7-C8-O9-H28 176°; O2 on C3 axial; O6 on C5 axial; C7 on C5 equatorial; Si13 on C12 equatorial; hydrogen bond O6-H···O2 1.98 Å | 0.130 |